Calculated positions (Å), relaxed positions (Å), forces (eV/Å, ±0.009) and work on the way back, half of force times distance (eV), a distorted molecule. Atoms in the order of the SMILES, hydrogens last

CO/C(CCl)=N\CCN

20
positions, relaxed positions, forces, work
C 2.828 -0.191 0.810 2.887 -0.188 0.714 2.616 -0.476 -4.038 0.270
O 1.487 0.080 -0.065 1.682 0.074 -0.001 3.994 0.503 3.453 0.498
C 0.410 0.394 0.732 0.524 0.223 0.686 0.362 -2.813 -0.961 0.283
C 0.356 0.486 2.190 0.563 0.449 2.166 12.259 0.324 -0.884 1.273
Cl 1.219 2.132 2.654 1.200 2.078 2.550 -0.784 -0.549 -0.174 0.031
N -0.696 0.163 0.207 -0.597 0.208 0.101 -2.435 1.138 -3.008 0.064
C -0.755 0.068 -1.436 -0.605 -0.009 -1.341 9.998 -0.549 4.151 0.968
C -2.088 0.151 -1.736 -2.032 0.039 -1.839 10.178 -13.215 -6.399 1.355
N -2.778 -0.808 -1.279 -2.796 -1.038 -1.216 3.346 -6.682 10.954 1.083
H 3.257 0.701 1.402 3.109 0.603 1.427 -1.723 -1.680 -0.285 0.206
H 3.801 -0.243 -0.049 3.668 -0.228 -0.037 -3.156 0.185 1.886 0.223
H 2.871 -1.311 1.146 2.833 -1.150 1.222 -0.672 2.519 0.108 0.220
H -0.491 0.514 2.549 -0.452 0.404 2.538 -8.433 0.327 3.290 -0.201
H 1.115 -0.170 2.820 1.191 -0.264 2.690 -1.913 0.750 -1.680 0.001
H -0.160 -0.922 -1.673 -0.166 -0.981 -1.573 -1.997 1.314 0.412 -0.012
H 0.190 0.769 -1.800 -0.001 0.755 -1.838 -3.261 -0.777 0.593 0.306
H -2.459 0.863 -1.827 -2.438 1.036 -1.634 -9.583 20.709 -0.821 1.611
H -1.930 0.048 -2.925 -2.038 -0.109 -2.919 -0.474 -0.550 1.108 0.072
H -3.565 -1.049 -1.573 -3.767 -0.987 -1.489 -8.161 -2.118 -3.197 0.624
H -2.673 -1.118 -0.140 -2.764 -0.910 -0.212 -0.160 1.641 -4.507 0.340

Sum of the work: 9.218 eV. Energy above the relaxed shape: 9.106 eV